## Geometry, calculated (isolated molecules, Å, at the energy minimum)

13
C3H7FO2
H -0.3649 0.3888 -2.0940
H -1.4641 -0.6573 -1.1832
H 0.4403 -1.6618 0.8636
H -1.0529 -0.8546 1.4404
C 0.0773 0.2669 -0.0117
H -0.5381 2.0695 -0.2803
O -0.6971 1.3806 0.3704
H 1.7658 0.9082 0.6279
F 0.6837 -0.2081 2.2246
H 0.1821 -1.2077 -1.5753
C -0.0168 -0.7143 1.1414
C -0.4268 -0.3506 -1.2973
O 1.4113 0.6404 -0.2265
SMILES: CC(O)(O)CF

14
C3H8O3
H 1.1920 1.0573 -1.7862
H 1.1254 1.4685 0.6950
H 1.5444 -1.0921 -0.0211
H -1.4760 1.5355 -0.2585
H 0.4645 -1.0982 -1.4342
C -0.1747 0.1732 0.1741
O -0.9304 0.9274 -0.7637
O 1.7528 0.5224 -1.2169
C 0.9172 -0.4756 -0.6601
H -1.5365 -1.4788 0.1816
H -0.4357 -1.4290 1.5772
O 0.3892 1.0240 1.1325
H -1.7933 -0.3046 1.4821
C -1.0389 -0.8300 0.8984
SMILES: CC(O)(O)CO

14
C3H8O2S
H -0.1953 -1.7665 1.3161
H -1.4922 -0.6435 1.7317
C -0.8869 -1.0302 0.9130
S 1.8004 0.9070 -1.5746
H 1.3810 -1.1699 -0.5566
H -1.5401 -1.5022 0.1829
O 0.6582 0.6914 1.2702
H 0.8129 1.7221 -1.9608
H -1.4685 1.4833 0.4526
H 0.0745 -0.7709 -1.6834
C -0.1274 0.1108 0.2694
C 0.7190 -0.3782 -0.9011
O -1.0152 1.0642 -0.2837
H 1.2795 1.2826 0.8243
SMILES: CC(O)(O)CS

23
C9H12O2
C 0.9615 1.5351 0.3673
H 1.9918 3.2881 -0.3195
H -0.4278 0.0068 1.9847
H 0.3914 2.0723 1.1149
H 0.1409 -1.5459 1.3669
C -1.5669 -0.7664 0.3558
H 3.0080 -0.3815 -2.2769
C 2.4352 0.1591 -1.5363
C 1.5307 -0.5222 -0.7317
H -2.3167 -2.2212 1.7423
O -1.3090 -1.6899 -0.6841
H -2.8471 -0.5563 2.0695
C 1.8652 2.2214 -0.4400
C -2.6388 -1.2860 1.2901
H 1.3892 -1.5868 -0.8533
H -1.3475 0.8444 -0.6800
H 3.3083 2.0621 -2.0206
H -3.5557 -1.4609 0.7282
O -2.0612 0.4368 -0.1769
C -0.2306 -0.5631 1.0770
C 0.7832 0.1579 0.2324
H -2.1081 -1.7376 -1.2158
C 2.6041 1.5337 -1.3940
SMILES: CC(O)(O)Cc1ccccc1

22
C8H11NO2
C 1.0118 0.2319 -2.9049
C -1.0350 0.1176 1.2133
C 1.4739 -1.0930 -0.5861
H -1.6497 -0.1543 -0.5957
H -1.6596 -1.6399 1.6965
H -0.8901 0.7566 3.2547
O -2.0002 0.2585 0.2010
H -1.7638 1.8846 2.1952
H 1.0347 0.4781 1.5879
H -2.5368 0.3842 2.7129
C 0.8092 0.1292 -0.5121
O -0.8070 -1.2493 1.4859
C 0.5768 0.7980 -1.7113
H 0.8404 0.7428 -3.8436
H 0.0676 1.7527 -1.7179
H 0.2128 1.7714 0.7078
N 1.6510 -0.9362 -2.9810
C 0.3221 0.6908 0.7915
H 1.6715 -1.6647 0.3090
C 1.8701 -1.5741 -1.8267
C -1.5885 0.8361 2.4250
H 2.3888 -2.5211 -1.9015
SMILES: CC(O)(O)Cc1ccncc1

22
C5H14O2Si
H 1.5960 -1.5240 2.2973
H 1.9898 1.3383 -0.9299
H -1.2745 2.6248 0.0334
H 0.8662 1.7173 -2.2326
H -2.5421 -0.4800 -0.8907
H 1.0937 -2.7544 0.3498
H -1.3683 -1.0927 -2.0647
H 0.9398 0.1122 2.3939
H 2.2238 -0.2573 1.2249
O 0.7871 -2.0213 -0.1953
H -1.4720 -1.8266 0.7923
H -0.0067 2.2578 1.1991
H 1.5436 0.0905 -2.0943
C 1.1679 0.9417 -1.5270
C -1.6735 -0.2143 -1.4957
H -1.9977 0.5498 -2.2039
Si -0.2623 0.4219 -0.4507
H -1.5869 1.4859 1.3451
C 0.2904 -1.0196 0.6786
O -0.8094 -1.5363 1.4250
C -0.8342 1.8276 0.6339
C 1.3295 -0.6410 1.7116
SMILES: CC(O)(O)[Si](C)(C)C